# Bond strengths, calculated (gas phase, 298.15 K, machine-learned potential, ±0.5 kcal/mol)

## CC(C)CC=Cc1cccc(CO)c1

bond: radicals formed; bond dissociation enthalpy (kcal/mol)
C-C: [CH3] + C[CH]CC=Cc1cccc(CO)c1; 88.9
C-C: C[CH]C + [CH2]C=Cc1cccc(CO)c1; 69.2
C-C: [CH2]C(C)C + [CH]=Cc1cccc(CO)c1; 102.5
C-C: [CH]=CCC(C)C + OCc1c[c]ccc1; 116.8
C-C: CC(C)CC=Cc1c[c]ccc1 + [CH2]O; 99.0
C-O: [CH2]c1cccc(C=CCC(C)C)c1 + [OH]; 82.4
C-H: [CH2]C(C)CC=Cc1cccc(CO)c1 + [H]; 101.7
C-H: C[C](C)CC=Cc1cccc(CO)c1 + [H]; 97.3
C-H: CC(C)[CH]C=Cc1cccc(CO)c1 + [H]; 80.8
C-H: CC(C)C[C]=Cc1cccc(CO)c1 + [H]; 107.7
C-H: CC(C)CC=[C]c1cccc(CO)c1 + [H]; 103.8
C-H: CC(C)CC=Cc1[c]ccc(CO)c1 + [H]; 112.2
C-H: CC(C)CC=Cc1c[c]cc(CO)c1 + [H]; 112.5
C-H: CC(C)CC=Cc1cc[c]c(CO)c1 + [H]; 113.0
C-H: CC(C)CC=Cc1cccc([CH]O)c1 + [H]; 83.2
O-H: CC(C)CC=Cc1cccc(C[O])c1 + [H]; 105.1
C-H: CC(C)CC=Cc1[c]c(CO)ccc1 + [H]; 112.7

## CC(CCC=O)C(N)=O

C-C: [CH3] + NC(=O)[CH]CCC=O; 83.8
C-C: C[CH]C(N)=O + [CH2]CC=O; 83.9
C-C: [CH2]C(C)C(N)=O + [CH2]C=O; 85.1
C-C: [CH2]CC(C)C(N)=O + [CH]=O; 85.4
C-C: C[CH]CCC=O + N[C]=O; 87.2
C-N: CC([C]=O)CCC=O + [NH2]; 99.5
C-H: [CH2]C(CCC=O)C(N)=O + [H]; 102.3
C-H: C[C](CCC=O)C(N)=O + [H]; 91.5
C-H: CC([CH]CC=O)C(N)=O + [H]; 98.4
C-H: CC(C[CH]C=O)C(N)=O + [H]; 91.4
C-H: CC(CC[C]=O)C(N)=O + [H]; 89.7
N-H: CC(CCC=O)C([NH])=O + [H]; 113.0